**Conformers (calculated, gas phase, atoms numbered as in the SMILES, hydrogens last, ±0.1 kcal/mol)**

CC(=O)/C=C/C=C/C=C/C#N:

conformer: shape, energy above the lowest (kcal/mol)
- 1: C1-C2-C4-C5 0°; C4-C5-C6-C7 180°; C6-C7-C8-C9 180°, 0.00
- 2: C1-C2-C4-C5 -178°; C4-C5-C6-C7 -179°; C6-C7-C8-C9 -180°, 0.02
- 3: C1-C2-C4-C5 1°; C4-C5-C6-C7 -21°; C6-C7-C8-C9 180°, 3.02
- 4: C1-C2-C4-C5 -179°; C4-C5-C6-C7 -180°; C6-C7-C8-C9 -24°, 3.28
- 5: C1-C2-C4-C5 -178°; C4-C5-C6-C7 -19°; C6-C7-C8-C9 180°, 3.29

CC(=O)/C=C/C=C/C=C\C#N:

- 1: C1-C2-C4-C5 0°; C4-C5-C6-C7 -180°; C6-C7-C8-C9 180°, 0.00
- 2: C1-C2-C4-C5 179°; C4-C5-C6-C7 179°; C6-C7-C8-C9 180°, 0.52
- 3: C1-C2-C4-C5 -180°; C4-C5-C6-C7 -22°; C6-C7-C8-C9 -180°, 3.18
- 4: C1-C2-C4-C5 0°; C4-C5-C6-C7 -20°; C6-C7-C8-C9 180°, 3.49
- 5: C1-C2-C4-C5 0°; C4-C5-C6-C7 179°; C6-C7-C8-C9 -8°, 3.63

CC(=O)/C=C/C=C\C=C\C#N:

- 1: C1-C2-C4-C5 0°; C4-C5-C6-C7 -180°; C6-C7-C8-C9 -180°, 0.00
- 2: C1-C2-C4-C5 178°; C4-C5-C6-C7 179°; C6-C7-C8-C9 -179°, 0.14
- 3: C1-C2-C4-C5 178°; C4-C5-C6-C7 -41°; C6-C7-C8-C9 174°, 3.19
- 4: C1-C2-C4-C5 0°; C4-C5-C6-C7 174°; C6-C7-C8-C9 -41°, 3.28
- 5: C1-C2-C4-C5 -2°; C4-C5-C6-C7 -42°; C6-C7-C8-C9 176°, 3.47

COC[C@H](OC(C)=O)C(N)=O:

- 1: C1-O2-C3-C4 174°; O2-C3-C4-O5 60°; C3-C4-O5-C6 82°; C4-O5-C6-C7 180°; C3-C4-C9-N10 121°, 0.00
- 2: C1-O2-C3-C4 177°; O2-C3-C4-O5 -68°; C3-C4-O5-C6 149°; C4-O5-C6-C7 -171°; C3-C4-C9-N10 -171°; hydrogen bond N10-H···O8 2.06 Å, 0.10
- 3: C1-O2-C3-C4 -179°; O2-C3-C4-O5 -168°; C3-C4-O5-C6 163°; C4-O5-C6-C7 169°; C3-C4-C9-N10 -60°; hydrogen bond N10-H···O2 2.11 Å, 0.53
- 4: C1-O2-C3-C4 83°; O2-C3-C4-O5 -169°; C3-C4-O5-C6 159°; C4-O5-C6-C7 168°; C3-C4-C9-N10 -54°; hydrogen bond N10-H···O2 2.06 Å, 1.34
- 5: C1-O2-C3-C4 -82°; O2-C3-C4-O5 -65°; C3-C4-O5-C6 148°; C4-O5-C6-C7 -173°; C3-C4-C9-N10 -172°; hydrogen bond N10-H···O8 2.09 Å, 1.37

O=Cc1cccc(/C=C\CO)c1:

- 1: O1-C2-C3-C4 1°; C6-C7-C8-C9 -148°; C8-C9-C10-O11 -87°; C9-C10-O11-H21 -54°, 0.00
- 2: O1-C2-C3-C4 0°; C6-C7-C8-C9 35°; C8-C9-C10-O11 -89°; C9-C10-O11-H21 -54°, 0.28
- 3: O1-C2-C3-C4 2°; C6-C7-C8-C9 -145°; C8-C9-C10-O11 139°; C9-C10-O11-H21 -62°, 0.29
- 4: O1-C2-C3-C4 -180°; C6-C7-C8-C9 -137°; C8-C9-C10-O11 -116°; C9-C10-O11-H21 60°, 0.91
- 5: O1-C2-C3-C4 0°; C6-C7-C8-C9 41°; C8-C9-C10-O11 -108°; C9-C10-O11-H21 42°, 1.10

C=CCC1=C[C@H]1O:

- 1: C1-C2-C3-C4 121°; C2-C3-C4-C5 0°; C5-C6-O7-H15 26°, 0.00
- 2: C1-C2-C3-C4 -121°; C2-C3-C4-C5 2°; C5-C6-O7-H15 26°, 0.01
- 3: C1-C2-C3-C4 123°; C2-C3-C4-C5 -122°; C5-C6-O7-H15 31°, 0.10
- 4: C1-C2-C3-C4 -122°; C2-C3-C4-C5 125°; C5-C6-O7-H15 25°, 0.33
- 5: C1-C2-C3-C4 -8°; C2-C3-C4-C5 114°; C5-C6-O7-H15 26°, 0.41